Proton affinities, calculated (isolated molecules, 298.15 K, ±0.02 eV):

[N-]=[N+]=NCc1ccncc1

{"ion_formed": "[N-]=[N+]=NCc1cc[nH+]cc1", "atom": "N", "proton_affinity_ev": 9.698}

O=S(=O)(O)OCS

{"ion_formed": "O=S(O)(=[OH+])OCS", "atom": "O", "proton_affinity_ev": 7.788}
{"ion_formed": "O=S(=O)(O)OC[SH2+]", "atom": "S", "proton_affinity_ev": 7.750}
{"ion_formed": "O=S(=O)([OH2+])OCS", "atom": "O", "proton_affinity_ev": 7.207}
{"ion_formed": "O=S(=O)(O)[OH+]CS", "atom": "O", "proton_affinity_ev": 7.140}